## Calculated bond lengths and angles (gas phase, atoms numbered as in the SMILES, hydrogens last)

### CN(/C=C/CC(=O)O)CC#N

| bond | length (Å) |
| --- | --- |
| C1-N2 | 1.454 |
| N2-C3 | 1.395 |
| C3=C4 | 1.337 |
| C4-C5 | 1.493 |
| C5-C6 | 1.508 |
| C6=O7 | 1.202 |
| C6-O8 | 1.350 |
| N2-C9 | 1.440 |
| C9-C10 | 1.482 |
| C10#N11 | 1.156 |

| angle | value (degrees) |
| --- | --- |
| C1-N2-C3 | 115.3 |
| C1-N2-C9 | 113.9 |
| C3-N2-C9 | 116.5 |
| N2-C3-C4 | 127.2 |
| C3-C4-C5 | 121.9 |
| C4-C5-C6 | 112.7 |
| C5-C6-O7 | 126.2 |
| C5-C6-O8 | 111.2 |
| O7-C6-O8 | 122.6 |
| N2-C9-C10 | 113.4 |
| C9-C10-N11 | 177.4 |

### COC[Si@@](C)(CCl)[C@@H]1C[C@@H]([C@@H](C)CNN)CN[C@@H]1C(N)=O

| bond | length (Å) |
| --- | --- |
| C1-O2 | 1.412 |
| O2-C3 | 1.428 |
| C3-Si4 | 1.891 |
| Si4-C5 | 1.865 |
| Si4-C6 | 1.884 |
| C6-Cl7 | 1.801 |
| Si4-C8 | 1.902 |
| C8-C9 | 1.539 |
| C9-C10 | 1.528 |
| C10-C11 | 1.534 |
| C11-C12 | 1.525 |
| C11-C13 | 1.526 |
| C13-N14 | 1.458 |
| N14-N15 | 1.429 |
| C10-C16 | 1.529 |
| C16-N17 | 1.464 |
| N17-C18 | 1.460 |
| C18-C19 | 1.523 |
| C19-N20 | 1.349 |
| C19=O21 | 1.221 |
| C18-C8 | 1.537 |

| angle | value (degrees) |
| --- | --- |
| C1-O2-C3 | 111.5 |
| O2-C3-Si4 | 110.6 |
| C3-Si4-C5 | 108.8 |
| C3-Si4-C6 | 105.6 |
| C3-Si4-C8 | 114.6 |
| C5-Si4-C6 | 108.3 |
| C5-Si4-C8 | 111.6 |
| C6-Si4-C8 | 107.6 |
| Si4-C6-Cl7 | 110.7 |
| Si4-C8-C9 | 114.2 |
| Si4-C8-C18 | 116.5 |
| C9-C8-C18 | 107.4 |
| C8-C9-C10 | 112.2 |
| C9-C10-C11 | 112.5 |

### COC[Si@@](C)(CCl)[C@H]1C[C@@H]([C@H](C)CNN)CN[C@H]1C(N)=O

| bond | length (Å) |
| --- | --- |
| C1-O2 | 1.409 |
| O2-C3 | 1.427 |
| C3-Si4 | 1.888 |
| Si4-C5 | 1.868 |
| Si4-C6 | 1.889 |
| C6-Cl7 | 1.802 |
| Si4-C8 | 1.889 |
| C8-C9 | 1.533 |
| C9-C10 | 1.530 |
| C10-C11 | 1.537 |
| C11-C12 | 1.528 |
| C11-C13 | 1.539 |
| C13-N14 | 1.455 |
| N14-N15 | 1.431 |
| C10-C16 | 1.529 |
| C16-N17 | 1.465 |
| N17-C18 | 1.463 |
| C18-C19 | 1.527 |
| C19-N20 | 1.346 |
| C19=O21 | 1.223 |
| C18-C8 | 1.531 |

| angle | value (degrees) |
| --- | --- |
| C1-O2-C3 | 111.5 |
| O2-C3-Si4 | 107.6 |
| C3-Si4-C5 | 107.1 |
| C3-Si4-C6 | 108.2 |
| C3-Si4-C8 | 112.2 |
| C5-Si4-C6 | 107.9 |
| C5-Si4-C8 | 106.5 |
| C6-Si4-C8 | 114.6 |
| Si4-C6-Cl7 | 111.8 |
| Si4-C8-C9 | 112.2 |
| Si4-C8-C18 | 117.8 |
| C9-C8-C18 | 110.5 |
| C8-C9-C10 | 111.9 |
| C9-C10-C11 | 111.2 |

### COC[C@@H](CC=O)Cc1ccncc1

| bond | length (Å) |
| --- | --- |
| C1-O2 | 1.409 |
| O2-C3 | 1.413 |
| C3-C4 | 1.516 |
| C4-C5 | 1.522 |
| C5-C6 | 1.502 |
| C6=O7 | 1.208 |
| C4-C8 | 1.537 |
| C8-C9 | 1.500 |
| C9:C10 | 1.392 |
| C10:C11 | 1.390 |
| C11:N12 | 1.335 |
| N12:C13 | 1.336 |
| C13:C14 | 1.389 |
| C14:C9 | 1.393 |

| angle | value (degrees) |
| --- | --- |
| C1-O2-C3 | 111.3 |
| O2-C3-C4 | 109.0 |
| C3-C4-C5 | 110.8 |
| C3-C4-C8 | 111.6 |
| C5-C4-C8 | 110.5 |
| C4-C5-C6 | 114.3 |
| C5-C6-O7 | 124.7 |
| C4-C8-C9 | 112.3 |
| C8-C9-C10 | 121.9 |
| C8-C9-C14 | 121.1 |
| C10-C9-C14 | 117.0 |
| C9-C10-C11 | 119.4 |
| C10-C11-N12 | 123.9 |
| C11-N12-C13 | 116.5 |

### CC(=O)O[C@@H](CBr)B(O)O

| bond | length (Å) |
| --- | --- |
| C1-C2 | 1.498 |
| C2=O3 | 1.202 |
| C2-O4 | 1.352 |
| O4-C5 | 1.444 |
| C5-C6 | 1.513 |
| C6-Br7 | 1.949 |
| C5-B8 | 1.589 |
| B8-O9 | 1.356 |
| B8-O10 | 1.354 |

| angle | value (degrees) |
| --- | --- |
| C1-C2-O3 | 125.9 |
| C1-C2-O4 | 110.8 |
| O3-C2-O4 | 123.3 |
| C2-O4-C5 | 116.4 |
| O4-C5-C6 | 111.6 |
| O4-C5-B8 | 107.2 |
| C6-C5-B8 | 112.8 |
| C5-C6-Br7 | 111.1 |
| C5-B8-O9 | 116.8 |
| C5-B8-O10 | 122.2 |
| O9-B8-O10 | 121.0 |